# Calculated reaction enthalpies from bond strengths (gas phase, 298.15 K, bond dissociation enthalpies in kJ/mol, from a machine-learned potential, ±2 kJ/mol)

CC(C)(C)c1cc(F)ccn1 + hydrogen fluoride, F -> CC(C)(C)F + Fc1ccncc1; broken C-C in CC(C)(C)c1cc(F)ccn1 405.0, F-H in hydrogen fluoride, F 570.3; formed C-F in CC(C)(C)F 488.6, C-H in Fc1ccncc1 450.9; ΔH 975.3 - 939.5 = 35.8 kJ/mol

CC(C)(C)c1cc(O)ccn1 + chlorine, ClCl -> hydrogen chloride, Cl + CC(C)(CCl)c1cc(O)ccn1; broken H-C in CC(C)(C)c1cc(O)ccn1 427.5, Cl-Cl in chlorine, ClCl 242.0; formed H-Cl in hydrogen chloride, Cl 431.1, C-Cl in CC(C)(CCl)c1cc(O)ccn1 361.6; ΔH 669.5 - 792.7 = -123.2 kJ/mol